# Enthalpies of isomers (calculated, gas phase, 298.15 K)

## C7H11FO (±1.7 kJ/mol)

isomer: ΔH relative to the lowest isomer listed (kJ/mol)
- CC(=O)CC/C=C/CF: 0
- CC(C)[C@@H](C=O)/C=C\F: 21
- CC/C=C/[C@@H](C=O)CF: 28
- CC[C@@H](C=O)/C=C/CF: 30
- C=CC/C=C/[C@@H](O)CF: 71

## C13H25N3O2S (±3 kJ/mol)

- CS[C@@H]1CCO[C@@]1(NN)NC(=O)[C@@H]1CCC[C@H](C)C1: 0
- CN[C@@]12[C@@H](C)C[C@H]1[C@H](S)[C@@H](NN)C[C@H](O)[C@@H]2C(C)=O: 169
- ON[C@@H]1NCC[C@H](C[C@@H]2NCC[C@@H]3CCOC[C@@H]32)S1: 195
- C[C@@H](O[C@@H]1CC[C@H](NN/C=N\O)C1)C1CCSCC1: 236

## C10H11FOS (±1 kJ/mol)

- C=C[C@@H](c1ccc(F)cc1)[S@](C)=O: 0
- C=C[C@@H](c1ccc(F)cc1)[S@@](C)=O: 1

## C6H10O2S (±0.8 kJ/mol)

- C=C(/C=C/OC)[S@@](C)=O: 0
- C=C(/C=C\OC)[S@@](C)=O: 3

## C8H10O2S (±2 kJ/mol)

- CCc1cscc1OC(C)=O: 0
- C[S@@](=O)[C@@H](O)c1ccccc1: 71
- COc1cccc(OCS)c1: 97
- CS/C=C(\O)Cc1ccco1: 111
- O=C(O)C#CC1CCSCC1: 115
- CC(=O)O/C=C/C=C/C=C/S: 116
- CC#C[C@@H]1COC(=O)[C@H]1SC: 150
- C#CCCOC(=O)/C=C/SC: 210
- C#CCCOC(=S)CC(C)=O: 223
- C[S@@](=O)/C=C/C=C/C=C/C=O: 236
- C=C[C@@H](S/C=C/C=O)[C@H]1CO1: 274
- C=C[C@@H](C=O)S/C=C\[C@H]1CO1: 291

## C13H11FN4O3 (±1.3 kJ/mol)

- C=Cc1oc(NC(C)=O)cc1/C=C(\F)c1nncn1C=O: 0
- C=Cc1oc(NC(C)=O)cc1/C=C(/F)c1nncn1C=O: 13

## C5H7Cl (±1.2 kJ/mol)

- C=C(C)/C=C/Cl: 0
- Cl/C=C\C1CC1: 47
- C#CCCCCl: 69
- CCCC#CCl: 100
- CC[C@@H]1C=C1Cl: 159

## C12H17N2O4P (±1.2 kJ/mol)

- COC(=O)N(O/C=N\O)c1cccc(P(C)C)c1C: 0
- COC(=O)N(O/C=N/O)c1cccc(P(C)C)c1C: 3